Geometry and vibrations of CP(C)[C@H]1CC[C@@]2(S)[C@H](CCCC[C@H]2/C=N/O)C1, C14H26NOPS (calculated, gas phase, Å, at the energy minimum)

44
CP(C)[C@H]1CC[C@@]2(S)[C@H](CCCC[C@H]2/C=N/O)C1 C14H26NOPS
C 3.4841 -2.7663 0.0820
P 2.0146 -3.0507 1.1509
C 1.2915 -4.4662 0.2271
C 0.9239 -1.6876 0.5359
C -0.5075 -1.8455 1.0468
C -1.3858 -0.7097 0.5390
C -0.8682 0.6865 0.9056
S -1.0492 0.9749 2.7190
C 0.6122 0.8516 0.4999
C 0.8093 1.0990 -1.0075
C 0.8888 2.5867 -1.3443
C -0.4117 3.3688 -1.1853
C -1.1662 3.1663 0.1294
C -1.8200 1.7842 0.3246
C -2.5457 1.3572 -0.9174
N -3.8186 1.3221 -0.8913
O -4.3256 0.9341 -2.1430
C 1.4657 -0.3307 0.9803
H 4.0410 -1.8957 0.4236
H 3.2030 -2.6249 -0.9639
H 4.1448 -3.6298 0.1538
H 1.9708 -5.3154 0.2973
H 0.3432 -4.7644 0.6703
H 1.1350 -4.2268 -0.8268
H 0.9153 -1.7343 -0.5617
H -0.9329 -2.7939 0.7154
H -0.5060 -1.8658 2.1404
H -1.4284 -0.7870 -0.5522
H -2.4094 -0.8149 0.9006
H -0.0826 0.1644 3.1588
H 0.9895 1.7370 1.0169
H 1.7493 0.6330 -1.3129
H 0.0345 0.6081 -1.6003
H 1.2415 2.7077 -2.3707
H 1.6542 3.0309 -0.7009
H -0.1840 4.4320 -1.2835
H -1.0806 3.1349 -2.0166
H -1.9719 3.9015 0.1637
H -0.5201 3.3769 0.9843
H -2.6187 1.9101 1.0605
H -2.0259 1.1040 -1.8368
H -5.2731 0.9439 -1.9935
H 1.5380 -0.3268 2.0713
H 2.4819 -0.1791 0.6111

Harmonic vibrations (cm^-1): 37, 44, 55, 69, 107, 129, 156, 167, 188, 199, 207, 214, 226, 236, 246, 269, 275, 286, 295, 315, 338, 348, 358, 387, 399, 415, 441, 455, 478, 516, 552, 606, 642, 689, 693, 726, 755, 804, 810, 826, 841, 859, 866, 874, 882, 900, 920, 932, 950, 956, 964, 970, 982, 993, 1026, 1029, 1052, 1082, 1114, 1118, 1123, 1132, 1156, 1167, 1181, 1204, 1227, 1228, 1271, 1274, 1284, 1294, 1307, 1314, 1324, 1325, 1329, 1336, 1356, 1366, 1372, 1381, 1383, 1393, 1396, 1404, 1411, 1446, 1465, 1471, 1476, 1476, 1485, 1492, 1492, 1497, 1500, 1508, 1512, 1695, 2722, 2979, 3016, 3019, 3020, 3022, 3026, 3032, 3032, 3032, 3034, 3039, 3045, 3063, 3069, 3073, 3078, 3081, 3084, 3085, 3109, 3110, 3129, 3130, 3134, 3845
Zero-point energy: 1009 kJ/mol
Entropy at 298.15 K (vibrations below 60 cm^-1 counted as 60): 598.0 J/(mol K)
Rotational constants (GHz): 0.514, 0.203, 0.193